## Electron affinities of radicals, computed (isolated molecules, 298.15 K, ±0.5 kcal/mol)

radical	anion	electron affinity (kcal/mol)
O=C([CH]O)CC(=O)CF	O=C([CH-]O)CC(=O)CF	47.3
[O]CC(=O)CC(=O)CF	O=C(C[O-])CC(=O)CF	65.7
O=C([CH]C(=O)CF)CO	O=C([CH-]C(=O)CF)CO	77.0
O=C([CH]F)CC(=O)CO	O=C([CH-]F)CC(=O)CO	62.8
O=C([CH]O)CC(=O)OC(F)(F)F	O=C([CH-]O)CC(=O)OC(F)(F)F	47.7
[O]CC(=O)CC(=O)OC(F)(F)F	O=C(C[O-])CC(=O)OC(F)(F)F	66.8
O=C([CH]C(=O)OC(F)(F)F)CO	O=C([CH-]C(=O)OC(F)(F)F)CO	88.3
O=C(Cl)[CH]C(=O)C(F)(F)F	O=C(Cl)[CH-]C(=O)C(F)(F)F	93.1